# Bond lengths and angles (computed, isolated molecules, atoms numbered as in the SMILES, hydrogens last)

## CN[C@@H]1CN(C)[C@H]2SC[C@@]2(NN)C1

bond,length (Å)
C1-N2,1.456
N2-C3,1.465
C3-C4,1.522
C4-N5,1.450
N5-C6,1.449
N5-C7,1.414
C7-S8,1.905
S8-C9,1.838
C9-C10,1.532
C10-N11,1.457
N11-N12,1.434
C10-C13,1.537
C13-C3,1.521
C10-C7,1.532

angle,value (degrees)
C1-N2-C3,114.1
N2-C3-C4,112.6
N2-C3-C13,109.5
C4-C3-C13,108.4
C3-C4-N5,111.4
C4-N5-C6,112.4
C4-N5-C7,114.4
C6-N5-C7,111.9
N5-C7-S8,121.7
N5-C7-C10,118.5
S8-C7-C10,89.7
C7-S8-C9,74.0
S8-C9-C10,92.2
C9-C10-N11,114.2

## C#CC[C@@H]1CC[C@@H]1Cc1ccccc1

bond,length (Å)
C1#C2,1.206
C2-C3,1.462
C3-C4,1.527
C4-C5,1.547
C5-C6,1.545
C6-C7,1.544
C7-C8,1.520
C8-C9,1.507
C9:C10,1.397
C10:C11,1.389
C11:C12,1.392
C12:C13,1.389
C13:C14,1.392
C7-C4,1.555
C14:C9,1.394

angle,value (degrees)
C1-C2-C3,178.3
C2-C3-C4,111.5
C3-C4-C5,112.4
C3-C4-C7,114.2
C5-C4-C7,87.7
C4-C5-C6,88.8
C5-C6-C7,88.2
C6-C7-C8,119.1
C6-C7-C4,88.6
C8-C7-C4,121.1
C7-C8-C9,113.1
C8-C9-C10,120.4
C8-C9-C14,121.3
C10-C9-C14,118.3

## C#CC[C@@H]1CC[C@H]1Cc1ccccc1

bond,length (Å)
C1#C2,1.206
C2-C3,1.462
C3-C4,1.526
C4-C5,1.543
C5-C6,1.545
C6-C7,1.544
C7-C8,1.520
C8-C9,1.505
C9:C10,1.396
C10:C11,1.389
C11:C12,1.392
C12:C13,1.390
C13:C14,1.392
C7-C4,1.545
C14:C9,1.394

angle,value (degrees)
C1-C2-C3,178.6
C2-C3-C4,112.9
C3-C4-C5,119.8
C3-C4-C7,119.6
C5-C4-C7,88.2
C4-C5-C6,88.2
C5-C6-C7,88.2
C6-C7-C8,119.8
C6-C7-C4,88.2
C8-C7-C4,118.3
C7-C8-C9,110.8
C8-C9-C10,120.5
C8-C9-C14,120.9
C10-C9-C14,118.5

## CCC[C@@H](N)COC(C)=O

bond,length (Å)
C1-C2,1.523
C2-C3,1.526
C3-C4,1.523
C4-N5,1.460
C4-C6,1.509
C6-O7,1.439
O7-C8,1.346
C8-C9,1.500
C8=O10,1.203

angle,value (degrees)
C1-C2-C3,113.6
C2-C3-C4,114.4
C3-C4-N5,110.2
C3-C4-C6,109.1
N5-C4-C6,108.5
C4-C6-O7,107.4
C6-O7-C8,115.0
O7-C8-C9,111.0
O7-C8-O10,123.4
C9-C8-O10,125.6